## Proton affinities of CSC1CC(c2ccccc2)OC1=O (computed, gas phase, 298.15 K, ±0.6 kcal/mol)

ion formed: atom | proton affinity (kcal/mol)
CSC1CC(c2ccccc2)OC1=[OH+]: O | 206.0
C[SH+]C1CC(c2ccccc2)OC1=O: S | 198.4
CSC1CC(c2ccccc2)[OH+]C1=O: O | 188.6